Computed geometry (isolated molecules, Å, at the energy minimum)

COC(=O)N(N)c1nsc2c1[C@@H](F)[C@H](N)CCO2, C9H13FN4O3S:

31
C9H13FN4O3S
N -3.1939 1.8010 -0.1121
H -1.0905 4.2074 -3.1615
O -0.3703 0.8232 -1.9579
H -0.8707 2.5587 -3.8105
O -1.5259 2.7525 -1.8485
C -1.2295 1.5147 -1.4575
H 1.5872 -4.0519 0.6120
H -3.1504 2.1016 0.8540
H 1.2119 -0.1028 -0.5536
N -2.9131 -0.8440 0.4544
H 0.9616 -2.7947 -0.4673
C -1.8233 -0.1727 0.1550
F 0.5790 1.2247 0.7968
C -0.5658 -0.7814 0.4709
C -0.8209 -2.0318 0.9808
H 3.4392 0.2834 0.8563
S -2.5087 -2.3152 1.0738
H -3.9492 1.1282 -0.1805
O 0.0333 -2.9960 1.3547
C 0.7809 -0.1164 0.4480
C 2.2864 -2.0677 1.0877
N 2.9082 0.1704 1.7120
C 1.7601 -0.6898 1.4758
H 3.0463 -1.9514 0.3094
C 1.2364 -3.0245 0.5639
C -0.7334 3.2066 -2.9489
H 2.7853 -2.4861 1.9602
H 0.3187 3.2235 -2.6775
H 1.2178 -0.7726 2.4204
N -2.0015 1.1097 -0.3914
H 2.5946 1.0933 1.9812

Rotational constants (GHz): 0.540, 0.325, 0.232

COC(=O)N(O)[C@@]1(C(C)=O)[C@H](S(=O)(=O)NC=O)[C@]1(CN)C(F)F, C10H15F2N3O7S:

38
C10H15F2N3O7S
H 1.7921 0.0432 0.0692
O 2.2044 -2.2186 1.6398
N -0.1610 -0.6380 -1.4334
C -0.9849 -3.0555 -0.1835
C -0.9971 1.0470 1.9377
C 0.9611 -0.1808 0.7230
N 1.0486 2.0327 -1.0788
H 0.0647 -3.2454 -0.4040
O -2.3832 -0.3516 -1.6779
H -2.8218 -0.8085 -4.2117
F -2.1434 1.6836 1.5980
S 1.5750 -1.0438 2.1336
H 1.6471 0.9959 4.0433
H 0.9060 2.7344 -1.7943
N 2.7829 -0.0534 2.6466
F -0.2617 1.9411 2.6797
C -0.2153 0.7581 0.6780
H 1.3020 0.3898 -1.9527
O 0.5979 -1.0769 3.1640
H -0.1915 2.8734 0.4380
H 3.7042 -0.2134 2.2640
H -1.2288 0.1945 2.5555
C 2.6559 0.9279 3.6294
C -0.2880 -0.6030 -0.0024
H -1.0243 2.0065 -0.8412
H -2.7129 0.9368 -3.9318
C -0.1369 1.9986 -0.2095
C -2.1691 0.0578 -4.2668
H -1.3960 -3.8419 0.4413
O 3.5884 1.6101 3.9601
C -1.2777 -0.3620 -2.1747
O -1.9001 -1.5923 1.4630
H -1.5286 -3.0229 -1.1272
C -1.1536 -1.7443 0.5298
O -1.0007 -0.1460 -3.4607
H 1.8542 2.3399 -0.5466
H -1.7973 0.1952 -5.2751
O 1.0894 -0.5681 -2.0218

Rotational constants (GHz): 0.400, 0.182, 0.174

COC(=O)N(O)[C@@]1(C=O)CSC[C@@H]([N+](=O)[O-])[C@@H]1C(N)=O, C9H13N3O7S:

33
C9H13N3O7S
N 0.1642 1.3869 -0.0428
O -0.0237 3.6124 -0.2966
C 0.2206 -0.2034 -1.9362
N -0.3252 -1.0943 2.7207
C 0.6185 -0.9301 0.4461
C -1.7023 -0.1948 -0.3694
N 1.0332 -3.2895 1.1122
O 2.1577 -2.9449 1.4361
H -2.2669 -0.0285 -1.2902
C 0.6577 -2.8022 -1.2330
H -1.2017 -1.3609 2.3016
S -0.2512 -1.8631 -2.4715
H 0.4083 -3.8490 -1.3989
H -0.3574 -0.7457 3.6643
C 0.5863 -0.5043 1.9208
H 1.7316 -2.6673 -1.3690
O 1.5383 1.6257 0.0075
O 0.4878 -4.3333 1.4286
H 1.2879 -0.0333 -2.0708
H -0.3319 0.4853 -2.5767
H -1.1487 4.6790 -1.6814
H 1.7622 1.3741 0.9270
O -1.7408 2.2707 -0.8857
H 1.6665 -0.8044 0.1752
C 0.2624 -2.3869 0.1800
C -0.8573 4.7291 -0.6362
O 1.4212 0.2869 2.3379
O -2.2334 -0.5993 0.6364
H -1.7467 4.7382 -0.0129
C -0.1761 0.0280 -0.4782
H -0.2463 5.6034 -0.4487
H -0.7810 -2.6220 0.3666
C -0.6137 2.4375 -0.4624

Rotational constants (GHz): 0.539, 0.245, 0.208

COC(=O)N(O)[C@@]1(C=O)CSC[C@@H]([N+](=O)[O-])[C@H]1C(N)=O, C9H13N3O7S:

33
C9H13N3O7S
O 1.2692 1.1938 1.9950
H 1.0170 2.3871 -0.0551
N 0.1078 0.5522 1.5978
C -0.0659 2.3448 -0.0179
H 0.8332 -2.3867 -1.4790
C 1.2843 -0.5224 -0.7374
O -0.7736 -1.8765 -2.9230
C -0.6334 0.3307 -2.1766
O 2.1711 0.2452 -0.3732
C 0.1763 -2.1512 3.8858
H 2.5158 -2.0611 -1.1857
H -0.4051 3.0241 0.7640
N 1.5532 -1.7796 -1.1281
H 1.0440 1.6501 -2.5641
C -0.0437 1.6501 -2.6195
H 0.9118 -2.2843 4.6698
H 0.1834 -2.9960 3.2028
N -0.3099 -0.7689 -3.1662
O -2.8592 0.5677 -0.1943
H -0.3400 1.8772 -3.6401
C -0.2388 -0.6236 2.2015
C -0.5145 0.9136 0.3210
C -0.1931 -0.1346 -0.7745
H -0.7841 -1.0184 -0.5366
H -1.7203 0.3786 -2.1759
H -2.2849 1.4345 1.5382
O 0.3802 -0.4991 -4.1316
C -2.0261 0.9554 0.5782
H 1.9340 0.8920 1.3494
S -0.7279 2.9529 -1.5765
O 0.5703 -0.9535 3.2035
H -0.8189 -2.0371 4.3059
O -1.2125 -1.2570 1.8425

Rotational constants (GHz): 0.473, 0.272, 0.234